# Effects of one substituent (computed, isolated molecules, 298.15 K, machine-learned potential, ±0.6 kcal/mol)

## Bond dissociation enthalpy

substituent	molecule	product	bond dissociation enthalpy (kcal/mol)
4-nitrophenyl	O=C(CO)C(O)c1ccc([N+](=O)[O-])cc1	O=C(CO)[C](O)c1ccc([N+](=O)[O-])cc1 + [H]	74.5
benzyl	O=C(CO)C(O)Cc1ccccc1	O=C(CO)[C](O)Cc1ccccc1 + [H]	78.7
aminomethyl	NCC(O)C(=O)CO	NC[C](O)C(=O)CO + [H]	80.3
2-oxopropyl	CC(=O)CC(O)C(=O)CO	CC(=O)C[C](O)C(=O)CO + [H]	80.9
trifluoromethoxy	O=C(CO)C(O)OC(F)(F)F	O=C(CO)[C](O)OC(F)(F)F + [H]	84.6

## Oxidation of the C(=O)-H group with hydrogen peroxide with OO

substituent	molecule	product	reaction enthalpy (kcal/mol)
chloromethyl	O=CN(CS)CCCl	O=C(O)N(CS)CCCl + O	-82.8
trifluoromethyl	O=CN(CS)CC(F)(F)F	O=C(O)N(CS)CC(F)(F)F + O	-82.7
4-(trifluoromethyl)phenyl	O=CN(CS)Cc1ccc(C(F)(F)F)cc1	O=C(O)N(CS)Cc1ccc(C(F)(F)F)cc1 + O	-82.4
H	CN(C=O)CS	CN(CS)C(=O)O + O	-82.3
dihydroxyboryl	O=CN(CS)CB(O)O	O=C(O)N(CS)CB(O)O + O	-82.0